Reaction enthalpies from bond strengths (calculated, gas phase, 298.15 K, bond dissociation enthalpies in kcal/mol, machine-learned potential, ±0.7 kcal/mol)

CC1C(=O)NC(=O)C1c1ccc([N+](=O)[O-])cc1 + hydrogen chloride (Cl) -> CC1C(=O)NC(=O)C1c1ccc(Cl)cc1 + O=[NH+][O-]; broken C-N in CC1C(=O)NC(=O)C1c1ccc([N+](=O)[O-])cc1 73.4, Cl-H in hydrogen chloride (Cl) 103.0; formed C-Cl in CC1C(=O)NC(=O)C1c1ccc(Cl)cc1 97.0, N-H in O=[NH+][O-] 70.4; ΔH 176.4 - 167.4 = 9.0 kcal/mol